Bond dissociation enthalpies (calculated, gas phase, 298.15 K, ±0.019 eV):

CC(Cl)Cl

bond,radicals formed,bond dissociation enthalpy (eV)
C-Cl,C[CH]Cl + [Cl],3.452
C-C,[CH3] + Cl[CH]Cl,3.831
C-H,C[C](Cl)Cl + [H],4.119
C-H,[CH2]C(Cl)Cl + [H],4.459

N#Cc1cc(C=O)ccn1

bond,radicals formed,bond dissociation enthalpy (eV)
C-H,N#Cc1cc([C]=O)ccn1 + [H],3.986
C-C,N#Cc1c[c]ccn1 + [CH]=O,4.172
C-H,N#Cc1cc(C=O)c[c]n1 + [H],4.716
C-H,N#Cc1cc(C=O)[c]cn1 + [H],4.973
C-H,N#Cc1[c]c(C=O)ccn1 + [H],4.994
C-C,[C]#N + O=Cc1c[c]ncc1,5.426